Conformers, calculated (gas phase, atoms numbered as in the SMILES, hydrogens last, from a machine-learned potential, ±0.004 eV)

COC(=O)C[C@H]1CO1:

conformer	shape	relative energy (eV)
1	C1-O2-C3-O4 -1°; O2-C3-C5-C6 179°; C3-C5-C6-C7 93°	0.000
2	C1-O2-C3-O4 0°; O2-C3-C5-C6 159°; C3-C5-C6-C7 -151°	0.003
3	C1-O2-C3-O4 0°; O2-C3-C5-C6 60°; C3-C5-C6-C7 94°	0.022
4	C1-O2-C3-O4 0°; O2-C3-C5-C6 -39°; C3-C5-C6-C7 -143°	0.024

Oc1nn[nH]n1:

conformer	shape	relative energy (eV)
1	H7-O1-C2-N3 -1°	0.000
2	H7-O1-C2-N3 179°	0.038

C=COCC1CC1:

conformer	shape	relative energy (eV)
1	C1-C2-O3-C4 2°; C2-O3-C4-C5 179°; O3-C4-C5-C6 153°	0.000
2	C1-C2-O3-C4 0°; C2-O3-C4-C5 180°; O3-C4-C5-C6 36°	0.027
3	C1-C2-O3-C4 -1°; C2-O3-C4-C5 -79°; O3-C4-C5-C6 -80°	0.045
4	C1-C2-O3-C4 7°; C2-O3-C4-C5 -93°; O3-C4-C5-C6 27°	0.100
5	C1-C2-O3-C4 -173°; C2-O3-C4-C5 -177°; O3-C4-C5-C6 -82°	0.100

C=C[C@H](C#CC)OC(C)=O:

conformer	shape	relative energy (eV)
1	C1-C2-C3-C4 -1°; C2-C3-O7-C8 -82°; C3-O7-C8-C9 180°	0.000
2	C1-C2-C3-C4 -5°; C2-C3-O7-C8 -153°; C3-O7-C8-C9 -177°	0.002
3	C1-C2-C3-C4 120°; C2-C3-O7-C8 -93°; C3-O7-C8-C9 178°	0.038
4	C1-C2-C3-C4 -126°; C2-C3-O7-C8 65°; C3-O7-C8-C9 178°	0.083
5	C1-C2-C3-C4 -7°; C2-C3-O7-C8 68°; C3-O7-C8-C9 180°	0.113

CC(C)(C)[C@H]1O[C@H]1[C@H]1CO1:

conformer	shape	relative energy (eV)
1	C1-C2-C5-O6 75°; O6-C7-C8-C9 178°	0.000
2	C1-C2-C5-O6 3°; O6-C7-C8-C9 -35°	0.084
3	C1-C2-C5-O6 -168°; O6-C7-C8-C9 -53°	0.099

CC(C)(C)[C@H]1O[C@@H]1[C@@H]1CO1:

conformer	shape	relative energy (eV)
1	C1-C2-C5-O6 71°; O6-C7-C8-C9 -98°	0.000
2	C1-C2-C5-O6 -170°; O6-C7-C8-C9 -29°	0.005